Calculated bonds broken and formed (isolated molecules, 298.15 K, bond dissociation enthalpies in kcal/mol, ±0.5 kcal/mol)

CC(C)C=CN(C)CCl + Cl -> CCl + CCC=CN(C)CCl: ΔH 9.1 kcal/mol
  broken: C-C in CC(C)C=CN(C)CCl 73.5, Cl-H in Cl 103.0
  formed: C-Cl in CCl 83.6, C-H in CCC=CN(C)CCl 83.8